**Geometry and vibrations (calculated, gas phase, Å, at the energy minimum)**

CO[C@@]1(Cl)NC[C@@]2(C)CCS[C@H]2O1, C8H14ClNO2S

Vibrational wavenumbers, cm⁻¹: 73, 103, 112, 149, 168, 198, 210, 227, 240, 266, 294, 301, 342, 376, 403, 449, 468, 542, 548, 587, 609, 668, 708, 753, 808, 830, 868, 903, 940, 957, 975, 998, 1018, 1046, 1051, 1098, 1134, 1175, 1186, 1196, 1202, 1230, 1240, 1265, 1276, 1310, 1320, 1328, 1361, 1379, 1408, 1417, 1476, 1487, 1497, 1500, 1506, 1507, 1515, 1518, 1522, 3014, 3036, 3054, 3063, 3074, 3087, 3091, 3109, 3110, 3129, 3134, 3149, 3176, 3576
Zero-point energy: 6.078 eV
Entropy at 298.15 K (vibrations below 60 cm^-1 counted as 60): 467.2 J/(mol K)
Rotational constants (GHz): 1.038, 0.497, 0.441

27
C8H14ClNO2S
C -3.79 -0.05 0.15
O -2.82 0.30 -0.84
C -1.60 -0.23 -0.67
Cl -1.77 -2.18 -1.00
N -0.72 0.31 -1.62
C 0.63 -0.22 -1.54
C 1.18 -0.10 -0.12
C 2.47 -0.91 -0.03
C 1.39 1.35 0.30
C 1.61 1.37 1.82
S 0.64 -0.02 2.50
C 0.15 -0.63 0.89
O -1.17 -0.11 0.61
H -3.86 -1.13 0.24
H -4.73 0.36 -0.22
H -3.53 0.39 1.10
H -1.12 0.24 -2.54
H 0.66 -1.27 -1.85
H 1.26 0.35 -2.22
H 2.92 -0.83 0.96
H 3.19 -0.54 -0.76
H 2.28 -1.96 -0.23
H 2.25 1.79 -0.22
H 0.51 1.93 0.04
H 1.27 2.30 2.27
H 2.65 1.22 2.08
H 0.09 -1.72 0.90

CO[C@@]1(Cl)NC[C@]2(C)CCS[C@@H]2O1, C8H14ClNO2S

Vibrational wavenumbers, cm⁻¹: 44, 86, 100, 140, 174, 205, 212, 250, 257, 285, 297, 348, 378, 386, 399, 420, 480, 541, 556, 589, 623, 686, 705, 771, 799, 870, 891, 919, 941, 961, 972, 999, 1012, 1025, 1041, 1100, 1112, 1166, 1180, 1186, 1194, 1227, 1236, 1251, 1262, 1282, 1304, 1342, 1365, 1373, 1388, 1413, 1469, 1482, 1486, 1498, 1500, 1505, 1514, 1516, 1522, 3012, 3032, 3046, 3057, 3071, 3087, 3098, 3106, 3111, 3115, 3132, 3138, 3169, 3594
Zero-point energy: 6.075 eV
Entropy at 298.15 K (vibrations below 60 cm^-1 counted as 60): 467.8 J/(mol K)
Rotational constants (GHz): 1.069, 0.470, 0.422

27
C8H14ClNO2S
C 1.87 -2.42 -2.28
O 1.56 -2.29 -0.89
C 0.36 -1.70 -0.61
Cl -1.01 -2.74 -1.34
N 0.24 -1.62 0.79
C -0.83 -0.73 1.20
C -0.42 0.71 0.84
C 0.26 1.39 2.02
C -1.59 1.52 0.30
C -1.02 2.75 -0.40
S 0.49 2.16 -1.24
C 0.57 0.62 -0.33
O 0.17 -0.46 -1.20
H 1.23 -3.18 -2.74
H 2.91 -2.73 -2.31
H 1.74 -1.47 -2.79
H 0.21 -2.54 1.20
H -1.78 -0.99 0.71
H -0.97 -0.83 2.28
H 0.70 2.35 1.73
H -0.45 1.57 2.82
H 1.06 0.76 2.41
H -2.29 1.81 1.09
H -2.13 0.92 -0.43
H -0.76 3.53 0.30
H -1.70 3.15 -1.15
H 1.59 0.44 0.00

CO[C@@]1(Cl)OC[C@H](C(C)(C)C)CS1, C9H17ClO2S

Vibrational wavenumbers, cm⁻¹: 18, 56, 99, 154, 160, 179, 202, 214, 250, 260, 265, 270, 275, 334, 336, 358, 379, 385, 416, 426, 439, 472, 501, 546, 636, 762, 791, 809, 858, 901, 944, 951, 959, 964, 1004, 1024, 1044, 1063, 1097, 1127, 1138, 1181, 1200, 1212, 1238, 1243, 1258, 1276, 1293, 1323, 1345, 1386, 1404, 1407, 1426, 1435, 1471, 1478, 1488, 1492, 1499, 1500, 1508, 1516, 1516, 1520, 1529, 3026, 3028, 3030, 3036, 3060, 3062, 3066, 3101, 3104, 3107, 3110, 3114, 3118, 3131, 3144, 3152, 3175
Zero-point energy: 6.929 eV
Entropy at 298.15 K (vibrations below 60 cm^-1 counted as 60): 499.5 J/(mol K)
Rotational constants (GHz): 1.178, 0.375, 0.363

30
C9H17ClO2S
C -3.95 -0.02 -2.41
O -2.60 -0.20 -2.84
C -1.64 0.21 -1.98
Cl -1.66 2.09 -1.90
O -1.89 -0.26 -0.72
C -0.96 0.08 0.30
C 0.45 -0.44 0.02
C 1.41 -0.19 1.21
C 0.85 -0.85 2.48
C 2.76 -0.84 0.91
C 1.63 1.30 1.49
C 0.96 0.15 -1.29
S -0.08 -0.33 -2.69
H -4.56 -0.28 -3.27
H -4.12 1.03 -2.14
H -4.18 -0.66 -1.57
H -1.38 -0.38 1.19
H -0.96 1.16 0.43
H 0.38 -1.52 -0.11
H 1.60 -0.82 3.27
H -0.04 -0.35 2.85
H 0.60 -1.90 2.29
H 3.41 -0.78 1.79
H 2.64 -1.90 0.66
H 3.28 -0.35 0.09
H 2.32 1.41 2.34
H 2.07 1.81 0.64
H 0.70 1.81 1.75
H 1.94 -0.22 -1.54
H 1.00 1.24 -1.25